## Proton affinities of N#CCC(Br)CO (calculated, isolated molecules, 298.15 K, from a machine-learned potential, ±0.4 kcal/mol)

| ion formed | atom | proton affinity (kcal/mol) |
| --- | --- | --- |
| [NH+]#CCC(Br)CO | N | 191.4 |
| N#CCC(Br)C[OH2+] | O | 186.1 |